**Calculated binding of pairs of molecules (gas phase, best geometry found, against the relaxed molecules far apart, ±0.1 kcal/mol)**

pair: interaction energy (kcal/mol); closest contact
- O=C1CC[C@@H]1Br with c1cnc[nH]1: -8.4; O···H 2.54 Å